Electron affinities of radicals (calculated, gas phase, 298.15 K, from a machine-learned potential, ±0.5 kcal/mol)

| radical | anion | electron affinity (kcal/mol) |
| --- | --- | --- |
| [CH2]C(=O)CCO[SiH2]COC | [CH2-]C(=O)CCO[SiH2]COC | 50.2 |
| COC[SiH2]OC[CH]C(C)=O | COC[SiH2]OC[CH-]C(C)=O | 54.0 |
| [CH2]S(=O)(=O)[SiH2]OCCOC | [CH2-]S(=O)(=O)[SiH2]OCCOC | 57.8 |
| COCCO[SiH2][O] | COCCO[SiH2][O-] | 78.1 |